# Calculated geometry and vibrations of CN(C)CC(=O)N(C)Cc1ccc(F)cc1, C12H17FN2O (isolated molecules, Å, at the energy minimum)

Vibrational wavenumbers, cm⁻¹: 16, 35, 48, 69, 81, 89, 109, 166, 192, 218, 253, 263, 274, 329, 342, 374, 392, 410, 425, 435, 441, 477, 499, 572, 612, 645, 708, 720, 781, 796, 835, 852, 870, 883, 946, 964, 994, 1006, 1031, 1036, 1069, 1071, 1110, 1123, 1149, 1157, 1177, 1180, 1208, 1231, 1240, 1263, 1300, 1306, 1311, 1322, 1347, 1383, 1390, 1446, 1449, 1457, 1472, 1476, 1483, 1491, 1494, 1501, 1506, 1515, 1519, 1545, 1551, 1644, 1658, 1704, 2949, 2958, 2986, 3025, 3055, 3069, 3075, 3081, 3086, 3123, 3131, 3136, 3175, 3190, 3191, 3215, 3217
Zero-point energy: 174.5 kcal/mol
Entropy at 298.15 K (vibrations below 60 cm^-1 counted as 60): 539.1 J/(mol K)
Rotational constants (GHz): 0.892, 0.284, 0.259

33
CN(C)CC(=O)N(C)Cc1ccc(F)cc1 C12H17FN2O
C -0.817 0.733 -2.329
N -1.374 1.647 -1.342
C -2.001 2.778 -2.003
C -2.350 0.970 -0.501
C -1.749 -0.207 0.253
O -2.085 -1.352 -0.030
N -0.846 0.057 1.230
C -0.328 1.368 1.564
C -0.231 -1.067 1.926
C 1.089 -1.456 1.312
C 2.294 -1.089 1.902
C 3.513 -1.413 1.310
C 3.495 -2.109 0.118
F 4.664 -2.428 -0.464
C 2.316 -2.496 -0.498
C 1.112 -2.164 0.107
H -0.091 1.268 -2.939
H -0.308 -0.091 -1.833
H -1.591 0.313 -2.988
H -1.265 3.289 -2.620
H -2.376 3.479 -1.258
H -2.840 2.472 -2.645
H -3.178 0.551 -1.087
H -2.764 1.697 0.201
H -0.720 2.116 0.888
H 0.759 1.369 1.461
H -0.580 1.619 2.596
H -0.931 -1.898 1.882
H -0.089 -0.776 2.968
H 2.289 -0.546 2.839
H 4.455 -1.134 1.756
H 2.354 -3.048 -1.425
H 0.174 -2.453 -0.350